**Electron affinities of radicals, computed (isolated molecules, 298.15 K, ±0.5 kcal/mol)**

radical	anion	electron affinity (kcal/mol)
CC(=O)c1cccc([NH])c1	CC(=O)c1cccc([NH-])c1	45.2
[CH2]C(=O)c1cccc(N(C)C)c1	[CH2-]C(=O)c1cccc(N(C)C)c1	45.9
[CH2]C(=O)c1cccc(N)c1	[CH2-]C(=O)c1cccc(N)c1	46.3
[CH2]C(=O)c1cccc(C2CC2)c1	[CH2-]C(=O)c1cccc(C2CC2)c1	47.1
[CH2]C(=O)c1cccc(C)c1	[CH2-]C(=O)c1cccc(C)c1	47.1
[CH2]C(=O)c1cccc(O)c1	[CH2-]C(=O)c1cccc(O)c1	49.5
[CH2]C(=O)c1cccc(CCl)c1	[CH2-]C(=O)c1cccc(CCl)c1	51.4
[CH2]C(=O)c1cccc(Cl)c1	[CH2-]C(=O)c1cccc(Cl)c1	52.6
[CH2]C(=O)c1cccc(C(=O)O)c1	[CH2-]C(=O)c1cccc(C(=O)O)c1	53.6
CC(=O)c1cccc([CH]C(=O)O)c1	CC(=O)c1cccc([CH-]C(=O)O)c1	53.7
[CH2]C(=O)c1cccc(CC(=O)O)c1	[CH2-]C(=O)c1cccc(CC(=O)O)c1	53.9
[CH2]C(=O)c1cccc(C(F)(F)F)c1	[CH2-]C(=O)c1cccc(C(F)(F)F)c1	54.8
[CH2]C(=O)c1cccc(C=O)c1	[CH2-]C(=O)c1cccc(C=O)c1	54.9
CC(=O)c1cccc([O])c1	CC(=O)c1cccc([O-])c1	60.3
CC(=O)c1cccc(CC([O])=O)c1	CC(=O)c1cccc(CC(=O)[O-])c1	87.7
CC(=O)c1cccc(C([O])=O)c1	CC(=O)c1cccc(C(=O)[O-])c1	89.6